Calculated geometry and vibrations (gas phase, Å, at the energy minimum)

CO[C@](N)(C#N)CF, C4H7FN2O:

15
C4H7FN2O
N -2.464 1.017 0.739
H 1.787 1.564 -0.021
C 0.061 0.573 0.090
F 1.378 -0.006 -1.778
H 0.890 1.951 1.294
H -0.522 -0.642 -1.619
H 0.233 -2.344 1.585
N 0.846 1.746 0.305
H -1.200 -1.614 0.839
C 0.075 0.240 -1.402
O 0.551 -0.483 0.888
H -0.298 1.094 -1.962
C -0.117 -1.731 0.761
H 0.135 -2.222 -0.180
C -1.353 0.858 0.461

Vibrational wavenumbers, cm⁻¹: 78, 129, 137, 170, 239, 266, 310, 329, 403, 461, 491, 568, 610, 773, 866, 927, 997, 1089, 1099, 1144, 1186, 1215, 1273, 1326, 1332, 1434, 1482, 1504, 1509, 1526, 1667, 2288, 3023, 3087, 3096, 3150, 3157, 3513, 3602
Zero-point energy: 73.6 kcal/mol
Entropy at 298.15 K (vibrations below 60 cm^-1 counted as 60): 381.2 J/(mol K)
Rotational constants (GHz): 2.578, 1.762, 1.456

CO[C@](N)(C#N)CO, C4H8N2O2:

16
C4H8N2O2
H 0.804 1.279 1.336
C 0.280 -1.164 1.180
O -0.323 -0.564 2.302
C 1.023 -0.779 -1.128
H -0.811 1.890 -1.204
C -1.283 0.927 -1.377
O -1.042 0.043 -0.287
N 0.963 1.085 0.354
C 0.314 -0.162 0.021
H 1.297 -1.428 1.462
H -0.910 0.495 -2.308
H 1.957 1.045 0.183
H -2.360 1.040 -1.437
H -0.252 -2.062 0.860
H -1.228 -0.356 2.052
N 1.573 -1.289 -2.008

Vibrational wavenumbers, cm⁻¹: 101, 124, 140, 156, 206, 237, 266, 330, 384, 454, 476, 504, 585, 630, 765, 845, 929, 1003, 1067, 1105, 1158, 1189, 1190, 1227, 1271, 1323, 1394, 1432, 1472, 1501, 1503, 1526, 1651, 2288, 3036, 3053, 3122, 3130, 3166, 3506, 3609, 3816
Zero-point energy: 81.3 kcal/mol
Entropy at 298.15 K (vibrations below 60 cm^-1 counted as 60): 386.1 J/(mol K)
Rotational constants (GHz): 2.585, 1.805, 1.395

CO[C@](N)(C#N)C[N+](=O)[O-], C4H7N3O3:

17
C4H7N3O3
N 0.818 -2.125 -0.200
H -1.722 1.182 -1.377
H -0.466 2.375 -0.942
C 1.062 -0.955 0.697
H -0.407 1.542 -2.509
H 0.969 -1.313 1.717
H -1.596 -1.011 0.495
C 0.047 0.158 0.428
C -0.665 1.435 -1.461
H 2.068 -0.615 0.480
O -0.314 -2.591 -0.227
O 0.157 0.393 -0.960
H -1.900 0.586 0.858
C 0.522 1.362 1.168
N 0.902 2.308 1.711
N -1.244 -0.176 0.943
O 1.770 -2.556 -0.822

Vibrational wavenumbers, cm⁻¹: 46, 91, 100, 122, 159, 226, 236, 296, 324, 404, 424, 453, 467, 577, 593, 663, 723, 783, 815, 928, 944, 1006, 1084, 1129, 1186, 1215, 1222, 1300, 1311, 1400, 1411, 1468, 1480, 1507, 1518, 1610, 1658, 2289, 3024, 3096, 3120, 3166, 3202, 3527, 3632
Zero-point energy: 80.0 kcal/mol
Entropy at 298.15 K (vibrations below 60 cm^-1 counted as 60): 419.2 J/(mol K)
Rotational constants (GHz): 2.166, 0.952, 0.878

CO[C@](N)(C#N)Cc1ccc(F)cc1, C10H11FN2O:

25
C10H11FN2O
H 1.916 1.283 0.335
C 0.917 -0.342 1.290
H 0.102 -1.793 3.374
H -1.607 -1.688 2.905
C 0.657 0.766 -1.922
C -2.101 1.100 -1.778
C 1.864 -0.258 2.436
C 0.888 1.014 0.571
N 1.403 -1.360 0.404
N 2.569 -0.188 3.350
F -2.210 0.841 -4.108
H 0.494 1.745 1.275
H 0.353 0.555 -4.055
H -0.479 -2.607 1.895
C -0.589 -1.726 2.530
C -1.468 0.883 -2.990
O -0.392 -0.528 1.799
H 1.522 -2.250 0.865
C -0.101 0.714 -3.088
C -1.328 1.145 -0.625
H -1.803 1.305 0.332
C 0.057 0.979 -0.681
H 0.776 -1.463 -0.383
H 1.730 0.640 -1.979
H -3.172 1.232 -1.749

Vibrational wavenumbers, cm⁻¹: 40, 57, 67, 103, 136, 161, 194, 226, 246, 304, 343, 360, 405, 409, 425, 433, 462, 506, 551, 588, 624, 645, 719, 759, 784, 799, 834, 853, 862, 901, 963, 981, 994, 1032, 1036, 1114, 1119, 1179, 1185, 1210, 1216, 1235, 1266, 1270, 1304, 1322, 1347, 1390, 1451, 1479, 1481, 1507, 1519, 1553, 1643, 1653, 1660, 2288, 3018, 3076, 3085, 3132, 3156, 3185, 3198, 3216, 3217, 3518, 3618
Zero-point energy: 123.8 kcal/mol
Entropy at 298.15 K (vibrations below 60 cm^-1 counted as 60): 479.0 J/(mol K)
Rotational constants (GHz): 1.713, 0.348, 0.325